Calculated vibrations (isolated molecules, harmonic):

CC(C)(C)[C@@]1(F)CCC[C@H](Cc2nnsn2)[C@@H]1F, C12H19F2N3S

Vibrational wavenumbers, cm⁻¹: 22, 33, 54, 64, 103, 126, 164, 184, 214, 241, 258, 263, 286, 299, 304, 321, 342, 353, 358, 382, 403, 421, 435, 475, 515, 547, 556, 595, 610, 632, 681, 761, 791, 819, 835, 844, 849, 871, 883, 920, 953, 958, 962, 969, 982, 1020, 1024, 1043, 1057, 1062, 1100, 1110, 1115, 1132, 1152, 1184, 1215, 1253, 1262, 1265, 1281, 1287, 1308, 1322, 1340, 1353, 1377, 1379, 1389, 1391, 1401, 1405, 1409, 1428, 1434, 1477, 1481, 1493, 1497, 1498, 1503, 1508, 1511, 1516, 1520, 1534, 3024, 3031, 3036, 3043, 3045, 3048, 3054, 3062, 3081, 3088, 3098, 3104, 3112, 3116, 3118, 3123, 3126, 3164, 3166
Zero-point energy: 8.389 eV
Entropy at 298.15 K (vibrations below 60 cm^-1 counted as 60): 554.9 J/(mol K)
Rotational constants (GHz): 1.003, 0.188, 0.178

CC(C)(C)[C@@]1(F)CCC[C@@H]2OCN[C@@H]2[C@@H](CO)C1, C14H26FNO2

Vibrational wavenumbers, cm⁻¹: 52, 62, 78, 96, 126, 170, 184, 198, 214, 226, 230, 244, 263, 268, 304, 311, 322, 330, 341, 352, 390, 397, 418, 427, 452, 477, 501, 508, 556, 575, 604, 686, 727, 749, 766, 817, 856, 877, 907, 922, 944, 951, 955, 963, 968, 973, 994, 1006, 1015, 1041, 1043, 1062, 1082, 1087, 1099, 1113, 1124, 1135, 1145, 1161, 1190, 1194, 1205, 1233, 1244, 1256, 1263, 1265, 1283, 1297, 1303, 1322, 1325, 1334, 1347, 1366, 1379, 1385, 1391, 1399, 1402, 1404, 1410, 1413, 1429, 1431, 1462, 1470, 1487, 1488, 1491, 1495, 1499, 1502, 1506, 1514, 1519, 1524, 1532, 1539, 2973, 3005, 3024, 3031, 3032, 3036, 3038, 3044, 3045, 3058, 3063, 3067, 3084, 3087, 3100, 3102, 3106, 3109, 3114, 3115, 3120, 3124, 3128, 3140, 3468, 3727
Zero-point energy: 10.804 eV
Entropy at 298.15 K (vibrations below 60 cm^-1 counted as 60): 555.8 J/(mol K)
Rotational constants (GHz): 0.690, 0.288, 0.235

CC(C)(C)[C@@]1(F)CCC[C@H]2OCN[C@@H]2[C@H](CO)C1, C14H26FNO2

Vibrational wavenumbers, cm⁻¹: 54, 58, 97, 106, 139, 166, 188, 206, 213, 227, 237, 259, 265, 270, 271, 300, 315, 324, 342, 345, 371, 391, 407, 416, 444, 455, 484, 511, 536, 555, 608, 660, 712, 736, 753, 809, 856, 863, 901, 932, 937, 947, 951, 955, 957, 963, 992, 1010, 1024, 1038, 1045, 1057, 1066, 1070, 1093, 1103, 1130, 1135, 1146, 1150, 1189, 1194, 1218, 1229, 1241, 1257, 1263, 1269, 1280, 1283, 1307, 1315, 1326, 1337, 1351, 1359, 1368, 1382, 1393, 1396, 1401, 1403, 1407, 1415, 1419, 1432, 1463, 1476, 1491, 1494, 1495, 1500, 1505, 1507, 1515, 1520, 1524, 1529, 1533, 1535, 3004, 3010, 3024, 3036, 3036, 3038, 3038, 3044, 3054, 3058, 3062, 3081, 3083, 3088, 3102, 3103, 3108, 3111, 3114, 3123, 3124, 3126, 3130, 3139, 3514, 3857
Zero-point energy: 10.804 eV
Entropy at 298.15 K (vibrations below 60 cm^-1 counted as 60): 554.7 J/(mol K)
Rotational constants (GHz): 0.751, 0.285, 0.245

CC(C)(C)[C@@]1(N)Cc2nc([Si](C)(C)C)cc(CNC3CCC3)c2O1, C19H33N3OSi

Vibrational wavenumbers, cm⁻¹: 21, 21, 31, 40, 66, 67, 74, 86, 102, 118, 152, 164, 168, 172, 173, 177, 183, 189, 212, 219, 232, 248, 254, 261, 271, 288, 293, 309, 339, 361, 363, 380, 387, 416, 428, 433, 446, 453, 501, 506, 569, 583, 597, 610, 625, 636, 674, 678, 702, 708, 739, 758, 761, 766, 778, 786, 788, 813, 838, 854, 863, 865, 868, 905, 909, 909, 928, 933, 942, 951, 954, 955, 965, 970, 999, 1012, 1031, 1048, 1054, 1065, 1082, 1130, 1134, 1163, 1179, 1196, 1225, 1234, 1240, 1243, 1248, 1255, 1258, 1267, 1270, 1283, 1284, 1287, 1289, 1291, 1310, 1317, 1343, 1368, 1390, 1395, 1400, 1401, 1428, 1433, 1455, 1456, 1462, 1463, 1468, 1471, 1473, 1478, 1479, 1485, 1490, 1494, 1498, 1500, 1507, 1510, 1518, 1518, 1533, 1613, 1647, 1671, 3024, 3027, 3027, 3034, 3035, 3039, 3044, 3048, 3050, 3056, 3065, 3075, 3101, 3104, 3106, 3107, 3108, 3110, 3111, 3111, 3117, 3118, 3118, 3118, 3121, 3126, 3128, 3131, 3132, 3152, 3503, 3506, 3595
Zero-point energy: 13.500 eV
Entropy at 298.15 K (vibrations below 60 cm^-1 counted as 60): 737.8 J/(mol K)
Rotational constants (GHz): 0.278, 0.158, 0.121

CC(C)(C)[C@@]1(N)O[C@@H]1N(/C=N/O)C(=O)c1nnon1, C9H14N6O4

Vibrational wavenumbers, cm⁻¹: 38, 45, 58, 72, 95, 102, 109, 137, 154, 206, 216, 232, 248, 262, 271, 281, 306, 318, 323, 338, 356, 367, 375, 398, 407, 445, 472, 504, 546, 582, 627, 641, 658, 700, 740, 795, 801, 811, 846, 867, 949, 952, 955, 960, 966, 971, 1000, 1017, 1041, 1047, 1058, 1082, 1101, 1153, 1234, 1249, 1256, 1264, 1287, 1319, 1346, 1353, 1397, 1405, 1408, 1434, 1450, 1486, 1489, 1495, 1497, 1502, 1514, 1516, 1535, 1575, 1662, 1704, 1758, 3034, 3037, 3046, 3106, 3114, 3117, 3122, 3126, 3140, 3189, 3201, 3527, 3616, 3848
Zero-point energy: 6.903 eV
Entropy at 298.15 K (vibrations below 60 cm^-1 counted as 60): 584.6 J/(mol K)
Rotational constants (GHz): 0.463, 0.363, 0.238

CC(C)(C)[C@@]1(N)O[C@@H]1N(/C=N\O)C(=O)c1nnon1, C9H14N6O4

Vibrational wavenumbers, cm⁻¹: 44, 47, 55, 81, 83, 97, 112, 125, 167, 210, 224, 240, 252, 263, 271, 293, 304, 314, 323, 339, 369, 374, 386, 410, 444, 478, 505, 537, 581, 596, 623, 658, 693, 702, 743, 793, 796, 835, 862, 871, 893, 933, 951, 953, 960, 968, 976, 992, 1040, 1047, 1058, 1080, 1107, 1150, 1233, 1244, 1256, 1264, 1284, 1341, 1346, 1359, 1382, 1403, 1406, 1409, 1434, 1482, 1488, 1494, 1495, 1498, 1514, 1516, 1534, 1573, 1663, 1716, 1760, 3034, 3038, 3045, 3106, 3114, 3118, 3122, 3126, 3135, 3222, 3241, 3529, 3618, 3846
Zero-point energy: 6.918 eV
Entropy at 298.15 K (vibrations below 60 cm^-1 counted as 60): 580.2 J/(mol K)
Rotational constants (GHz): 0.452, 0.408, 0.264